Computed bond strengths of CC(=O)CC=NCNC(C)=O (gas phase, 298.15 K, from a machine-learned potential, ±2 kJ/mol)

| bond | radicals formed | bond dissociation enthalpy (kJ/mol) |
| --- | --- | --- |
| C-C | methyl radical ([CH3]) + CC(=O)NCN=CC[C]=O | 363.2 |
| C-C | acetyl radical (C[C]=O) + [CH2]C=NCNC(C)=O | 305.9 |
| C-C | [CH2]C(C)=O + [CH]=NCNC(C)=O | 364.8 |
| C-N | CC(=O)CC=[N] + [CH2]NC(C)=O | 299.7 |
| C-N | [CH2]N=CCC(C)=O + CC([NH])=O | 360.7 |
| C-N | CC(=O)CC=NC[NH] + acetyl radical (C[C]=O) | 407.5 |
| C-C | CC(=O)CC=NCN[C]=O + methyl radical ([CH3]) | 374.1 |
| C-H | [CH2]C(=O)CC=NCNC(C)=O + hydrogen atom ([H]) | 405.4 |
| C-H | CC(=O)[CH]C=NCNC(C)=O + hydrogen atom ([H]) | 364.8 |
| C-H | CC(=O)C[C]=NCNC(C)=O + hydrogen atom ([H]) | 413.2 |
| C-H | CC(=O)CC=N[CH]NC(C)=O + hydrogen atom ([H]) | 338.2 |
| N-H | CC(=O)CC=NC[N]C(C)=O + hydrogen atom ([H]) | 456.6 |
| C-H | [CH2]C(=O)NCN=CCC(C)=O + hydrogen atom ([H]) | 415.8 |